# Bond strengths (computed, gas phase, 298.15 K, ±2 kJ/mol)

## CC(=O)CC(=O)N=CC(N)=O

bond	radicals formed	bond dissociation enthalpy (kJ/mol)
N-H	CC(=O)CC(=O)N=CC([NH])=O + [H] (hydrogen atom)	486
C-N	CC(=O)CC(=O)N=C[C]=O + [NH2] (amino radical)	435
C-H	CC(=O)CC(=O)N=[C]C(N)=O + [H] (hydrogen atom)	428
C-H	[CH2]C(=O)CC(=O)N=CC(N)=O + [H] (hydrogen atom)	404
C-H	CC(=O)[CH]C(=O)N=CC(N)=O + [H] (hydrogen atom)	387
C-C	[CH]=NC(=O)CC(C)=O + N[C]=O	374
C-C	[CH3] (methyl radical) + NC(=O)C=NC(=O)C[C]=O	360
C-C	C[C]=O (acetyl radical) + [CH2]C(=O)N=CC(N)=O	324
C-N	CC(=O)C[C]=O + [N]=CC(N)=O	322
C-C	[CH2]C(C)=O + NC(=O)C=N[C]=O	255

## c1cc(C2CC2)ccn1 ((4-pyridyl)cyclopropane)

bond	radicals formed	bond dissociation enthalpy (kJ/mol)
C-C	[c]1ccncc1 + [CH]1CC1	472
C-H	[c]1cnccc1C1CC1 + [H] (hydrogen atom)	471
C-H	[CH]1CC1c1ccncc1 + [H] (hydrogen atom)	454
C-H	[c]1cc(C2CC2)ccn1 + [H] (hydrogen atom)	448
C-H	c1cc([C]2CC2)ccn1 + [H] (hydrogen atom)	413